Calculated electron affinities of radicals (isolated molecules, 298.15 K, ±2 kJ/mol)

{"radical": "c1oc(C[N]C2CCNC2)c2c1CC2", "anion": "c1oc(C[N-]C2CCNC2)c2c1CC2", "electron_affinity_kj_per_mol": 118.3}
{"radical": "c1oc(CNC2CC[N]C2)c2c1CC2", "anion": "c1oc(CNC2CC[N-]C2)c2c1CC2", "electron_affinity_kj_per_mol": 75.8}